A relaxed molecule: computed positions (Å); atoms in the order of the SMILES, hydrogens last

## F/C=C/OCCl

Angles: F1–C2–C3 118°, C2–C3–O4 127°, C3–O4–C5 117°, O4–C5–Cl6 113°

atom  x (Å)   y (Å)   z (Å)
F1    -1.968  1.688   -0.866
C2    -1.123  0.749   -0.403
C3    0.149   1.082   -0.210
O4    1.150   0.259   0.223
C5    0.873   -1.092  0.296
Cl6   -0.135  -1.527  1.718
H7    -1.594  -0.201  -0.214
H8    0.498   2.087   -0.386
H9    1.816   -1.606  0.425
H10   0.334   -1.441  -0.583